Relaxed molecules: calculated positions (nm); atoms in no particular order

{"atoms": ["H", "O", "C", "H", "C", "H", "H", "C", "C", "H", "C", "H", "C", "H", "H", "C", "O", "H", "H", "H", "H", "C", "O", "H", "H"],
 "positions": [[-0.1836, -0.1207, -0.0747], [0.1534, -0.0126, 0.1977], [0.0918, -0.1073, -0.0092], [-0.0532, -0.186, 0.1258], [0.1228, 0.2053, -0.196], [0.0515, 0.1919, -0.2779], [-0.0334, -0.0067, 0.2799], [-0.0344, -0.0905, 0.0761], [0.0121, 0.0089, 0.1825], [0.1142, 0.3062, -0.1569], [0.1037, -0.0181, -0.1313], [-0.3705, -0.0089, 0.0442], [-0.1611, -0.0479, 0.0036], [-0.0038, 0.1118, 0.15], [0.2004, -0.037, -0.1793], [0.204, -0.0719, 0.0876], [0.0955, 0.1165, -0.0899], [-0.1434, 0.0477, -0.0458], [-0.2988, -0.1311, 0.1489], [-0.2627, 0.0394, 0.1744], [0.1063, -0.2102, -0.0419], [-0.2801, -0.0366, 0.098], [0.3211, -0.0914, 0.0726], [0.0243, -0.0407, -0.2035], [0.2239, 0.1899, -0.2344]]}

Bonds of each atom but hydrogen, with their lengths:
O2: C9 0.1437, C16 0.1349
C3: C8 0.1532, C11 0.1517, C16 0.1524, H21 0.1089
C5: H6 0.1094, H10 0.1086, O17 0.1410, H25 0.1092
C8: C3 0.1532, H4 0.1093, C9 0.1529, C13 0.1521
C9: O2 0.1437, H7 0.1086, C8 0.1529, H14 0.1091
C11: C3 0.1517, H15 0.1096, O17 0.1411, H24 0.1097
C13: H1 0.1093, C8 0.1521, H18 0.1091, C22 0.1523
C16: O2 0.1349, C3 0.1524, O23 0.1197
O17: C5 0.1410, C11 0.1411
C22: H12 0.1088, C13 0.1523, H19 0.1090, H20 0.1092
O23: C16 0.1197

Double bond: C16=O23

SMILES: CC[C@@H]1COC(=O)[C@@H]1COC

Atoms in the order of the SMILES: C22, C13, C8, C9, O2, C16, O23, C3, C11, O17, C5

---

{"atoms": ["H", "C", "C", "C", "H", "C", "H", "C", "O", "H", "H", "H", "C", "C", "C", "C", "H", "H", "H", "C", "H", "H", "H", "H", "H", "H", "H", "H", "C", "H"],
 "positions": [[-0.2089, -0.1928, -0.1944], [0.1487, -0.0824, 0.0155], [-0.1218, 0.0694, -0.3528], [0.1967, 0.0153, 0.2431], [-0.1386, 0.1816, -0.0301], [0.0902, -0.0167, 0.1399], [0.017, -0.0839, 0.1861], [0.0174, 0.1133, 0.1025], [0.3112, 0.0391, 0.2112], [0.23, 0.0621, 0.4492], [0.0464, 0.0915, -0.1669], [0.133, -0.0839, 0.4201], [-0.1321, 0.0036, -0.2371], [0.041, -0.1072, -0.0895], [-0.0297, 0.023, -0.128], [0.1525, 0.0183, 0.3872], [-0.0273, 0.1589, 0.1911], [-0.3027, -0.0627, -0.1233], [-0.0399, 0.1377, -0.3714], [-0.0897, 0.0879, -0.003], [-0.0324, -0.1781, -0.05], [-0.3134, -0.094, -0.2965], [0.1978, -0.1759, 0.0426], [-0.195, 0.0567, -0.4315], [-0.1666, 0.0224, 0.0391], [0.085, -0.1529, -0.1783], [0.0913, 0.184, 0.0636], [0.0593, 0.0739, 0.3981], [-0.2455, -0.0916, -0.2115], [0.2263, -0.017, -0.0248]]}

Bonds of each atom but hydrogen, with their lengths:
C2: C6 0.1524, C14 0.1524, H23 0.1090, H30 0.1092
C3: C13 0.1335, H19 0.1083, H24 0.1082
C4: C6 0.1517, O9 0.1212, C16 0.1508
C6: C2 0.1524, C4 0.1517, H7 0.1096, C8 0.1536
C8: C6 0.1536, H17 0.1092, C20 0.1525, H27 0.1094
O9: C4 0.1212
C13: C3 0.1335, C15 0.1509, C29 0.1503
C14: C2 0.1524, C15 0.1531, H21 0.1094, H26 0.1091
C15: H11 0.1095, C13 0.1509, C14 0.1531, C20 0.1531
C16: C4 0.1508, H10 0.1085, H12 0.1091, H28 0.1091
C20: H5 0.1091, C8 0.1525, C15 0.1531, H25 0.1094
C29: H1 0.1090, C13 0.1503, H18 0.1090, H22 0.1088

Double bonds: C3=C13, C4=O9

SMILES: C=C(C)[C@H]1CC[C@H](C(C)=O)CC1

Atoms in the order of the SMILES: C3, C13, C29, C15, C20, C8, C6, C4, C16, O9, C2, C14

---

{"atoms": ["C", "C", "H", "H", "C", "C", "O", "H", "O", "H", "H", "H", "H", "H", "H", "H", "S", "C", "C", "H", "C", "C", "Si", "H", "H", "H", "C"],
 "positions": [[-0.2294, -0.0179, -0.1376], [0.1367, -0.107, 0.1035], [0.3109, 0.2686, -0.1694], [0.0206, -0.2761, 0.2902], [0.1555, 0.2526, -0.0146], [0.1027, 0.1469, 0.0649], [-0.2166, 0.0406, 0.0945], [-0.0039, -0.3444, 0.1287], [-0.0825, -0.1216, 0.0121], [-0.2233, -0.1148, -0.187], [0.1703, -0.1868, 0.0372], [0.194, -0.1162, 0.1961], [-0.1817, 0.1106, -0.3736], [-0.0473, -0.0513, 0.2019], [0.0142, 0.0634, -0.2409], [-0.3326, 0.0162, -0.1356], [0.2828, 0.0426, -0.0819], [0.1626, 0.0264, 0.0398], [-0.1793, -0.0281, 0.0027], [0.0226, 0.1599, 0.1362], [-0.01, -0.1297, 0.1363], [-0.0353, -0.2657, 0.1972], [-0.1268, 0.1059, -0.2366], [-0.1381, 0.2393, -0.175], [0.121, 0.3547, -0.0095], [-0.1411, -0.2784, 0.219], [0.2543, 0.2105, -0.0987]]}

Bonds of each atom but hydrogen, with their lengths:
C1: H10 0.1089, H16 0.1087, C19 0.1493, Si23 0.1888
C2: H11 0.1091, H12 0.1093, C18 0.1501, C21 0.1520
C5: C6 0.1424, H25 0.1079, C27 0.1364
C6: C5 0.1424, C18 0.1369, H20 0.1080
O7: C19 0.1206
O9: C19 0.1349, C21 0.1440
S17: C18 0.1718, C27 0.1711
C18: C2 0.1501, C6 0.1369, S17 0.1718
C19: C1 0.1493, O7 0.1206, O9 0.1349
C21: C2 0.1520, O9 0.1440, H14 0.1088, C22 0.1511
C22: H4 0.1090, H8 0.1090, C21 0.1511, H26 0.1088
Si23: C1 0.1888, H13 0.1477, H15 0.1473, H24 0.1474
C27: H3 0.1076, C5 0.1364, S17 0.1711

Double bond: O7=C19
Aromatic bonds: C5:C6, C5:C27, C6:C18, S17:C18, S17:C27

SMILES: C[C@@H](Cc1cccs1)OC(=O)C[SiH3]

Atoms in the order of the SMILES: C22, C21, C2, C18, C6, C5, C27, S17, O9, C19, O7, C1, Si23

---

{"atoms": ["F", "F", "C", "F", "O", "C", "H", "C", "C", "H", "F", "N", "O", "H"],
 "positions": [[0.2097, -0.2665, 0.0828], [0.0288, -0.1983, 0.1781], [-0.0476, 0.1832, -0.1001], [0.0195, -0.3488, 0.0241], [0.0111, 0.0609, -0.127], [0.081, -0.2368, 0.0629], [0.1082, -0.1559, -0.1428], [0.069, -0.1325, -0.0445], [-0.0977, 0.2034, 0.0415], [-0.1734, 0.1291, 0.0656], [-0.1516, 0.3285, 0.0502], [0.0132, -0.0225, -0.0151], [-0.0545, 0.2624, -0.1881], [-0.0157, 0.1939, 0.1124]]}

Bonds of each atom but hydrogen, with their lengths:
F1: C6 0.1336
F2: C6 0.1322
C3: O5 0.1383, C9 0.1516, O13 0.1186
F4: C6 0.1335
O5: C3 0.1383, N12 0.1396
C6: F1 0.1336, F2 0.1322, F4 0.1335, C8 0.1502
C8: C6 0.1502, H7 0.1084, N12 0.1268
C9: C3 0.1516, H10 0.1088, F11 0.1365, H14 0.1088
F11: C9 0.1365
N12: O5 0.1396, C8 0.1268
O13: C3 0.1186

Double bonds: C3=O13, C8=N12

SMILES: O=C(CF)O/N=C/C(F)(F)F

Atoms in the order of the SMILES: O13, C3, C9, F11, O5, N12, C8, C6, F2, F4, F1

---

{"atoms": ["C", "C", "F", "C", "O", "C", "N", "H", "H", "F", "C", "H", "C", "F", "C", "H", "C", "H", "H", "O", "C", "H", "C", "H"],
 "positions": [[-0.1878, 0.0001, 0.1534], [-0.2387, -0.0288, 0.0169], [0.0757, 0.0894, -0.2148], [0.1654, -0.1937, -0.0389], [-0.087, 0.1373, -0.0709], [-0.0082, 0.1828, -0.1693], [0.2795, -0.1248, -0.0355], [0.1648, -0.2813, -0.1026], [0.1842, 0.1121, 0.1841], [-0.0782, 0.2263, -0.2746], [0.0555, -0.0467, 0.1155], [0.3758, 0.0373, 0.0464], [0.1753, 0.0244, 0.1216], [0.0628, 0.2833, -0.1217], [0.052, -0.1595, 0.0338], [-0.1115, -0.0516, -0.1538], [-0.1705, 0.0272, -0.107], [-0.0404, 0.0217, 0.2984], [-0.0365, -0.2217, 0.0292], [-0.3395, -0.0942, 0.0009], [-0.0607, -0.0048, 0.1953], [-0.2487, 0.0594, -0.1754], [0.2826, -0.0176, 0.0443], [-0.2661, 0.0233, 0.2244]]}

Bonds of each atom but hydrogen, with their lengths:
C1: C2 0.1485, C21 0.1339, H24 0.1082
C2: C1 0.1485, C17 0.1521, O20 0.1212
F3: C6 0.1335
C4: N7 0.1333, H8 0.1083, C15 0.1390
O5: C6 0.1340, C17 0.1428
C6: F3 0.1335, O5 0.1340, F10 0.1337, F14 0.1319
N7: C4 0.1333, C23 0.1337
F10: C6 0.1337
C11: C13 0.1394, C15 0.1393, C21 0.1471
C13: H9 0.1081, C11 0.1394, C23 0.1388
F14: C6 0.1319
C15: C4 0.1390, C11 0.1393, H19 0.1083
C17: C2 0.1521, O5 0.1428, H16 0.1090, H22 0.1088
O20: C2 0.1212
C21: C1 0.1339, C11 0.1471, H18 0.1084
C23: N7 0.1337, H12 0.1082, C13 0.1388

Double bonds: C1=C21, C2=O20
Aromatic bonds: C4:N7, C4:C15, N7:C23, C11:C13, C11:C15, C13:C23

SMILES: O=C(/C=C\c1ccncc1)COC(F)(F)F

Atoms in the order of the SMILES: O20, C2, C1, C21, C11, C13, C23, N7, C4, C15, C17, O5, C6, F3, F10, F14

---

{"atoms": ["C", "C", "Cl", "H", "H", "C", "C", "C", "H", "H", "H", "H", "C", "H", "C", "N", "C", "C", "O", "C", "O", "B", "H", "H", "H", "H"],
 "positions": [[0.1449, -0.1428, 0.2014], [-0.1013, 0.1639, -0.0235], [-0.0279, 0.2962, 0.0757], [0.0652, -0.1723, -0.1753], [0.1829, 0.0596, -0.1962], [0.124, -0.0398, -0.0168], [-0.0119, 0.1312, -0.1425], [0.1001, -0.382, 0.2308], [-0.2555, 0.3706, 0.0293], [0.18, 0.0646, 0.1618], [0.0513, -0.3721, -0.0309], [-0.0033, 0.2189, -0.2068], [0.1082, -0.2658, 0.147], [-0.1045, 0.0779, 0.0437], [0.1281, 0.0821, -0.1046], [0.0933, -0.4758, 0.2985], [0.1523, -0.031, 0.1195], [0.0794, -0.2763, 0.0107], [-0.3135, 0.1142, -0.1463], [0.0874, -0.1638, -0.0697], [-0.312, 0.3162, -0.0263], [-0.2492, 0.2029, -0.0657], [-0.0638, 0.0541, -0.1999], [0.1671, -0.1354, 0.3069], [-0.403, 0.1423, -0.1666], [0.1819, 0.162, -0.0535]]}

Bonds of each atom but hydrogen, with their lengths:
C1: C13 0.1394, C17 0.1388, H24 0.1081
C2: Cl3 0.1809, C7 0.1524, H14 0.1092, B22 0.1587
Cl3: C2 0.1809
C6: C15 0.1503, C17 0.1395, C20 0.1397
C7: C2 0.1524, H12 0.1091, C15 0.1531, H23 0.1092
C8: C13 0.1435, N16 0.1159
C13: C1 0.1394, C8 0.1435, C18 0.1397
C15: H5 0.1091, C6 0.1503, C7 0.1531, H26 0.1090
N16: C8 0.1159
C17: C1 0.1388, C6 0.1395, H10 0.1081
C18: H11 0.1082, C13 0.1397, C20 0.1385
O19: B22 0.1360, H25 0.0960
C20: H4 0.1082, C6 0.1397, C18 0.1385
O21: H9 0.0961, B22 0.1354
B22: C2 0.1587, O19 0.1360, O21 0.1354

Triple bond: C8#N16
Aromatic bonds: C1:C13, C1:C17, C6:C17, C6:C20, C13:C18, C18:C20

SMILES: N#Cc1ccc(CC[C@@H](Cl)B(O)O)cc1

Atoms in the order of the SMILES: N16, C8, C13, C18, C20, C6, C15, C7, C2, Cl3, B22, O19, O21, C17, C1

---

{"atoms": ["O", "H", "C", "C", "H", "C", "O", "H", "C", "H", "H", "H", "H", "C", "C", "C", "O", "C", "H", "H", "O", "C", "C", "H"],
 "positions": [[0.1411, -0.0103, 0.0331], [0.1464, -0.2088, -0.4071], [0.0096, 0.3292, 0.2712], [-0.0873, -0.251, -0.1022], [-0.1263, 0.179, 0.0825], [-0.0242, 0.1491, 0.1008], [0.0296, 0.3034, 0.408], [-0.1008, -0.4567, -0.1603], [0.0294, 0.0333, 0.0259], [0.1557, 0.1799, 0.203], [-0.017, 0.2218, 0.429], [0.0727, 0.416, 0.2507], [-0.15, 0.4325, 0.2963], [0.0808, -0.2207, -0.3219], [-0.0318, -0.128, -0.1328], [0.0538, 0.2131, 0.1878], [-0.1245, 0.3571, 0.2426], [0.0519, -0.1108, -0.2419], [0.049, -0.4303, -0.3554], [-0.1523, -0.2602, -0.0164], [-0.0676, -0.0186, -0.0541], [0.0262, -0.3453, -0.2929], [-0.0581, -0.3602, -0.1832], [0.0936, -0.0135, -0.2628]]}

Bonds of each atom but hydrogen, with their lengths:
O1: C9 0.1201
C3: O7 0.1406, H12 0.1093, C16 0.1496, O17 0.1399
C4: C15 0.1384, H20 0.1080, C23 0.1391
C6: H5 0.1080, C9 0.1480, C16 0.1332
O7: C3 0.1406, H11 0.0963
C9: O1 0.1201, C6 0.1480, O21 0.1360
C14: H2 0.1082, C18 0.1390, C22 0.1391
C15: C4 0.1384, C18 0.1386, O21 0.1394
C16: C3 0.1496, C6 0.1332, H10 0.1082
O17: C3 0.1399, H13 0.0960
C18: C14 0.1390, C15 0.1386, H24 0.1079
O21: C9 0.1360, C15 0.1394
C22: C14 0.1391, H19 0.1079, C23 0.1391
C23: C4 0.1391, H8 0.1080, C22 0.1391

Double bonds: O1=C9, C6=C16
Aromatic bonds: C4:C15, C4:C23, C14:C18, C14:C22, C15:C18, C22:C23

SMILES: O=C(/C=C/C(O)O)Oc1ccccc1

Atoms in the order of the SMILES: O1, C9, C6, C16, C3, O17, O7, O21, C15, C18, C14, C22, C23, C4

---

{"atoms": ["H", "H", "H", "H", "C", "O", "H", "H", "H", "O", "C", "O", "H", "C", "C", "N", "H", "O", "O", "C"],
 "positions": [[-0.0277, 0.1567, 0.1001], [-0.2319, 0.205, -0.0303], [0.065, -0.2599, 0.0501], [0.2826, 0.0147, -0.1731], [0.1039, -0.0497, 0.0063], [0.1724, -0.1496, -0.0078], [-0.1662, 0.0624, 0.1559], [-0.1033, 0.1399, -0.1324], [-0.2899, -0.0378, -0.026], [-0.2072, -0.1607, 0.1296], [0.2777, 0.076, -0.0836], [-0.0252, -0.2792, 0.0846], [0.3497, 0.04, -0.0107], [-0.0925, -0.1664, 0.0935], [-0.0972, 0.0777, 0.0735], [-0.0226, -0.0478, 0.0592], [0.2952, 0.1803, -0.107], [0.1451, 0.072, -0.0283], [-0.2545, 0.011, -0.101], [-0.1732, 0.1153, -0.0525]]}

Bonds of each atom but hydrogen, with their lengths:
C5: O6 0.1219, N16 0.1371, O18 0.1331
O6: C5 0.1219
O10: C14 0.1204
C11: H4 0.1086, H13 0.1086, H17 0.1083, O18 0.1437
O12: H3 0.0985, C14 0.1317
C14: O10 0.1204, O12 0.1317, N16 0.1419
C15: H1 0.1085, H7 0.1086, N16 0.1467, C20 0.1519
N16: C5 0.1371, C14 0.1419, C15 0.1467
O18: C5 0.1331, C11 0.1437
O19: H9 0.0962, C20 0.1409
C20: H2 0.1095, H8 0.1090, C15 0.1519, O19 0.1409

Double bonds: C5=O6, O10=C14

SMILES: COC(=O)N(CCO)C(=O)O

Atoms in the order of the SMILES: C11, O18, C5, O6, N16, C15, C20, O19, C14, O10, O12